Enthalpies of isomers (computed, isolated molecules, 298.15 K, from a machine-learned potential, ±0.02 eV):

**C6H14N6**

| isomer | relative enthalpy (eV) |
| --- | --- |
| CNc1ncc([C@](C)(N)NN)[nH]1 | 0.000 |
| CCN(N)CN(C)c1ncn[nH]1 | 0.616 |

**C8H13NO2**

| isomer | relative enthalpy (eV) |
| --- | --- |
| CC(=O)[C@H]1C[C@H](N)CCC1=O | 0.000 |
| C=C[C@H]1CCC[C@H](C(=O)O)N1 | 0.157 |
| C=C[C@H](OC/C=C/C)C(N)=O | 1.177 |
| CN(C)C[C@H](O)c1ccco1 | 1.404 |
| CC(=O)CC(=C=O)CN(C)C | 1.562 |
| COCCC(=O)/N=C/C1CC1 | 1.889 |
| C=C/C=C(\CN)C(=O)COC | 2.012 |
| O=CN(CC1CC1)C[C@H]1CO1 | 2.208 |

**C5H7NO3S**

| isomer | relative enthalpy (eV) |
| --- | --- |
| C#CCN(C(=O)O)[S@](C)=O | 0.000 |
| CC#CN(C(=O)O)[S@](C)=O | 0.092 |